Geometry (computed, isolated molecules, Å, at the energy minimum):

**CN(Cc1ccncc1)C(=O)C[S@](C)=O, C10H14N2O2S**

Rotational constants (GHz): 0.992, 0.330, 0.294

29
CN(Cc1ccncc1)C(=O)C[S@](C)=O C10H14N2O2S
H -2.6250 2.1912 1.3131
H 3.1010 0.0236 -2.1408
O 0.0660 1.8465 -1.8572
H -1.6480 -2.3583 2.7374
O 2.4063 -0.3088 0.2601
C -1.8255 -1.3482 2.3917
H -0.8094 0.9790 0.1609
C -2.3804 1.1799 1.6115
S 1.4918 1.7737 -2.2707
H 2.1814 3.5590 -0.9437
H -3.4319 -0.9929 3.7707
N 0.4510 -1.1183 -0.5623
H -1.4513 -1.5719 -1.2317
H 1.5679 -0.5010 -2.8772
N -3.1166 0.6672 2.5995
H 3.5087 2.3854 -1.1660
C -1.3521 0.4994 0.9660
H -0.1720 -2.1091 -2.3249
C -0.4891 -1.3041 -1.6601
H 0.9354 -1.5649 1.3820
H 2.1993 2.0302 -0.0016
C -1.0610 -0.7996 1.3653
C 1.6423 -0.4872 -0.6813
C 0.0547 -1.6052 0.7442
C 2.0171 0.0413 -2.0490
C 2.4492 2.5054 -0.9466
C -2.8273 -0.5829 2.9718
H -0.2562 -2.6483 0.6556
H -0.6261 -0.3812 -2.2165

**COC(=O)CC(=O)N(C)CBr, C6H10BrNO3**

Rotational constants (GHz): 1.350, 0.403, 0.350

21
COC(=O)CC(=O)N(C)CBr C6H10BrNO3
O -1.5322 1.4136 1.5245
H 0.1582 -3.1612 -0.3593
H -3.1851 1.5574 0.2779
H 0.6651 0.6140 2.1435
H 0.9925 0.7246 -1.4194
H 1.1536 -0.6156 -2.5834
H 1.5146 1.0634 0.6446
H -2.5229 3.1035 0.8360
O 0.2597 -1.7183 1.4934
C 0.5402 -0.8736 0.6699
C -2.7381 2.0776 1.1206
H -3.3901 2.0437 1.9848
C 0.8581 -2.6131 -0.9785
O -0.7094 1.8468 -0.5155
N 0.7689 -1.1978 -0.6498
C 0.6235 0.5982 1.0604
H 1.8654 -2.9900 -0.7974
C -0.5896 1.3605 0.5827
C 1.3339 -0.2895 -1.5669
H 0.6088 -2.7430 -2.0286
Br 3.3248 -0.2012 -1.4398

**COC(=O)CC(=O)N(C)CC#N, C7H10N2O3**

Rotational constants (GHz): 2.447, 0.436, 0.405

22
COC(=O)CC(=O)N(C)CC#N C7H10N2O3
H 2.4164 -1.4133 2.7428
H -2.7252 0.1186 0.5729
C 0.9358 1.0995 -0.0275
H -1.5351 0.0255 -2.8790
N -4.4249 0.8647 -1.8720
O 1.1995 -1.2542 0.4373
H -2.1605 -1.3131 -1.9011
C 1.5363 -0.1152 0.6359
H -1.5221 -1.1929 0.6503
C -2.0407 -0.2285 -1.9510
H -1.1264 0.4284 1.2298
H 3.6034 -1.5155 1.4308
H 0.4409 1.7033 0.7326
O 0.3851 0.8740 -2.3215
H 1.7369 1.6990 -0.4512
C 3.1412 -0.8539 2.1580
O 2.5008 0.2425 1.4901
C -1.6686 -0.1268 0.4733
C 0.0152 0.7256 -1.1700
N -1.2242 0.2469 -0.8555
H 3.8891 -0.4032 2.7990
C -3.3731 0.3886 -1.9241